Calculated bonds broken and formed (isolated molecules, 298.15 K, bond dissociation enthalpies in kJ/mol, ±3 kJ/mol)

CC(C)(C)N1CC(c2ccccc2)CC1=O + Cl -> CC(C)(C)N1CC(Cl)CC1=O + c1ccccc1; broken C-C in CC(C)(C)N1CC(c2ccccc2)CC1=O 422.2, Cl-H in Cl 431.1; formed C-Cl in CC(C)(C)N1CC(Cl)CC1=O 346.0, C-H in c1ccccc1 471.0; ΔH 853.3 - 817.0 = 36.3 kJ/mol